**Electron affinities of radicals (computed, isolated molecules, 298.15 K, ±0.5 kcal/mol)**

radical,anion,electron affinity (kcal/mol)
CC(C)[C](N)C(=O)OCc1ccccc1,CC(C)[C-](N)C(=O)OCc1ccccc1,26.3
CC(C)C([NH])C(=O)OCc1ccccc1,CC(C)C([NH-])C(=O)OCc1ccccc1,32.6
CO[CH]C(=O)Cc1ccccc1,CO[CH-]C(=O)Cc1ccccc1,38.1
O=C[C]1CC(C2CC2)CCC1C1CC1,O=C[C-]1CC(C2CC2)CCC1C1CC1,38.4
C=CCNS(=O)(=O)[CH]C,C=CCNS(=O)(=O)[CH-]C,44.8
COCC(=O)[CH]c1ccccc1,COCC(=O)[CH-]c1ccccc1,50.0
CC(C)(C)C1C[C](C(N)=O)C(=O)O1,CC(C)(C)C1C[C-](C(N)=O)C(=O)O1,61.5
CC(C)(C)c1cc([S])no1,CC(C)(C)c1cc([S-])no1,62.1
CC(CC1CC1)OC(=O)[CH]C(F)(F)F,CC(CC1CC1)OC(=O)[CH-]C(F)(F)F,62.9
CSCC([NH])=S,CSCC([NH-])=S,64.3
C=CC[N]S(=O)(=O)CC,C=CC[N-]S(=O)(=O)CC,68.1
CC(C)c1ccc([O])nn1,CC(C)c1ccc([O-])nn1,68.4
CC(C)(C)C1CC(C([NH])=O)C(=O)O1,CC(C)(C)C1CC(C([NH-])=O)C(=O)O1,75.6
CN(C)c1nc(C([O])=O)cs1,CN(C)c1nc(C(=O)[O-])cs1,80.1